Conformers, calculated (gas phase, atoms numbered as in the SMILES, hydrogens last, ±0.004 eV)

CC(C)(C)c1ccc(CO)s1:

conformer: shape | relative energy (eV)
1: C1-C2-C5-C6 5°; C7-C8-C9-O10 -116°; C8-C9-O10-H25 50° | 0.000
2: C1-C2-C5-C6 -120°; C7-C8-C9-O10 49°; C8-C9-O10-H25 50° | 0.041
3: C1-C2-C5-C6 120°; C7-C8-C9-O10 0°; C8-C9-O10-H25 179° | 0.096

O=C(O)COc1cccc(CO)c1:

1: O1-C2-O3-H14 1°; O1-C2-C4-O5 6°; C2-C4-O5-C6 73°; C4-O5-C6-C7 179°; C9-C10-C11-O12 138° | 0.000
2: O1-C2-O3-H14 1°; O1-C2-C4-O5 7°; C2-C4-O5-C6 74°; C4-O5-C6-C7 2°; C9-C10-C11-O12 -47° | 0.027
3: O1-C2-O3-H14 180°; O1-C2-C4-O5 -180°; C2-C4-O5-C6 180°; C4-O5-C6-C7 0°; C9-C10-C11-O12 149° | 0.031
4: O1-C2-O3-H14 0°; O1-C2-C4-O5 1°; C2-C4-O5-C6 178°; C4-O5-C6-C7 -178°; C9-C10-C11-O12 -134° | 0.042
5: O1-C2-O3-H14 1°; O1-C2-C4-O5 5°; C2-C4-O5-C6 76°; C4-O5-C6-C7 178°; C9-C10-C11-O12 -157° | 0.048

C=C(CO/C=C/OC)c1ccncc1:

1: C1-C2-C3-O4 133°; C2-C3-O4-C5 -62°; C3-O4-C5-C6 127°; C5-C6-O7-C8 3°; C1-C2-C9-C10 -31° | 0.000
2: C1-C2-C3-O4 126°; C2-C3-O4-C5 177°; C3-O4-C5-C6 2°; C5-C6-O7-C8 0°; C1-C2-C9-C10 -26° | 0.013
3: C1-C2-C3-O4 -132°; C2-C3-O4-C5 62°; C3-O4-C5-C6 132°; C5-C6-O7-C8 2°; C1-C2-C9-C10 24° | 0.018
4: C1-C2-C3-O4 -6°; C2-C3-O4-C5 179°; C3-O4-C5-C6 2°; C5-C6-O7-C8 1°; C1-C2-C9-C10 31° | 0.020
5: C1-C2-C3-O4 10°; C2-C3-O4-C5 82°; C3-O4-C5-C6 -11°; C5-C6-O7-C8 0°; C1-C2-C9-C10 150° | 0.042

C=C(CO/C=C\OC)c1ccncc1:

1: C1-C2-C3-O4 14°; C2-C3-O4-C5 74°; C3-O4-C5-C6 0°; C5-C6-O7-C8 -136°; C1-C2-C9-C10 40° | 0.000
2: C1-C2-C3-O4 -127°; C2-C3-O4-C5 68°; C3-O4-C5-C6 -150°; C5-C6-O7-C8 15°; C1-C2-C9-C10 39° | 0.023
3: C1-C2-C3-O4 -126°; C2-C3-O4-C5 67°; C3-O4-C5-C6 -147°; C5-C6-O7-C8 8°; C1-C2-C9-C10 41° | 0.025
4: C1-C2-C3-O4 17°; C2-C3-O4-C5 72°; C3-O4-C5-C6 4°; C5-C6-O7-C8 -139°; C1-C2-C9-C10 153° | 0.026
5: C1-C2-C3-O4 -125°; C2-C3-O4-C5 -175°; C3-O4-C5-C6 157°; C5-C6-O7-C8 -15°; C1-C2-C9-C10 33° | 0.066

Clc1cc(OC/N=C/C2CC2)ccc1CCCC1CCCCC1:

1: C3-C4-O5-C6 -170°; C4-O5-C6-N7 -82°; O5-C6-N7-C8 -5°; N7-C8-C9-C10 33°; C13-C14-C15-C16 -100°; C17 on C18 axial | 0.000
2: C3-C4-O5-C6 2°; C4-O5-C6-N7 71°; O5-C6-N7-C8 12°; N7-C8-C9-C10 -3°; C13-C14-C15-C16 31°; C17 on C18 equatorial | 0.042
3: C3-C4-O5-C6 25°; C4-O5-C6-N7 62°; O5-C6-N7-C8 -130°; N7-C8-C9-C10 -42°; C13-C14-C15-C16 101°; C17 on C18 equatorial | 0.044
4: C3-C4-O5-C6 2°; C4-O5-C6-N7 178°; O5-C6-N7-C8 1°; N7-C8-C9-C10 -31°; C13-C14-C15-C16 94°; C17 on C18 axial | 0.053
5: C3-C4-O5-C6 -178°; C4-O5-C6-N7 179°; O5-C6-N7-C8 1°; N7-C8-C9-C10 34°; C13-C14-C15-C16 -50°; C17 on C18 axial | 0.101

Clc1cc(OC/N=C\C2CC2)ccc1CCCC1CCCCC1:

1: C3-C4-O5-C6 -178°; C4-O5-C6-N7 69°; O5-C6-N7-C8 19°; N7-C8-C9-C10 160°; C13-C14-C15-C16 -74°; C17 on C18 equatorial | 0.000
2: C3-C4-O5-C6 175°; C4-O5-C6-N7 70°; O5-C6-N7-C8 49°; N7-C8-C9-C10 153°; C13-C14-C15-C16 76°; C17 on C18 equatorial | 0.003
3: C3-C4-O5-C6 -4°; C4-O5-C6-N7 70°; O5-C6-N7-C8 14°; N7-C8-C9-C10 164°; C13-C14-C15-C16 76°; C17 on C18 axial | 0.018
4: C3-C4-O5-C6 170°; C4-O5-C6-N7 73°; O5-C6-N7-C8 58°; N7-C8-C9-C10 145°; C13-C14-C15-C16 -1°; C17 on C18 equatorial | 0.028
5: C3-C4-O5-C6 179°; C4-O5-C6-N7 179°; O5-C6-N7-C8 63°; N7-C8-C9-C10 148°; C13-C14-C15-C16 -98°; C17 on C18 equatorial | 0.066